Enthalpies of isomers (computed, gas phase, 298.15 K)

**C3H5BrS (±1 kJ/mol)**

isomer     relative enthalpy (kJ/mol)
S/C=C\CBr  0.0
SC/C=C\Br  8.8
CS/C=C\Br  13.6

**C11H12N6O6S (±4 kJ/mol)**

isomer                                                  relative enthalpy (kJ/mol)
O=C(OCNS(=O)(=O)C1CC1)c1ncnn1C(=O)Oc1cc[nH]n1           0.0
NC(=O)[C@@H](NS(=O)(=O)[C@@H]1OCCc2conc21)C(=O)n1cnnc1  26.5

**C7H15NO4 (±0.9 kJ/mol)**

isomer                           relative enthalpy (kJ/mol)
CC(=O)O[C@@H](O)[C@H](O)CN(C)C   0.0
CC(=O)O[C@@H](O)[C@@H](O)CN(C)C  2.4

**C18H23N3O2Si (±1.4 kJ/mol)**

isomer                                              relative enthalpy (kJ/mol)
C#Cc1c(N(N[C@@H](/C=N/O)CO)[Si](C)(C)C)ccc2ccccc12  0.0
C#Cc1c(N(N[C@@H](/C=N\O)CO)[Si](C)(C)C)ccc2ccccc12  2.2

**C9H16O4Si (±1 kJ/mol)**

isomer                                   relative enthalpy (kJ/mol)
C[Si](C)(C)[C@@H]1C(=O)OC[C@H]1CC(=O)O   0.0
C[Si](C)(C)[C@@H]1C(=O)OC[C@@H]1CC(=O)O  7.4

**C9H12FN5O4 (±3 kJ/mol)**

isomer                                        relative enthalpy (kJ/mol)
O=C(O)[C@@](F)(O[C@@H]1CCCN1)n1cc(/C=N\O)nn1  0.0
CCOC#Cc1nnnn1[C@@H](C(=O)CO)[C@H](F)NO        304.8

**C5H6N2O (±0.8 kJ/mol)**

isomer           relative enthalpy (kJ/mol)
CC(=O)N/C=C\C#N  0.0
CC(=O)N/C=C/C#N  12.1

**C11H18BrNO3S (±1.1 kJ/mol)**

isomer                                      relative enthalpy (kJ/mol)
CN[C@@]1(CBr)C[C@@H]2CSCC[C@@]2(C(=O)O)CO1  0.0
CN[C@@]1(CBr)C[C@H]2CSCC[C@]2(C(=O)O)CO1    6.0
CN[C@@]1(CBr)C[C@H]2CSCC[C@@]2(C(=O)O)CO1   15.8
CN[C@@]1(CBr)C[C@@H]2CSCC[C@]2(C(=O)O)CO1   22.7